Bonds broken and formed (computed, isolated molecules, 298.15 K, bond dissociation enthalpies in kJ/mol, from a machine-learned potential, ±1.9 kJ/mol)

CS(=O)(=O)CCS + C (methane) -> CSCCS(C)(=O)=O + [H][H] (hydrogen)
Broken: S-H in CS(=O)(=O)CCS 365, C-H in C (methane) 438
Formed: S-C in CSCCS(C)(=O)=O 309, H-H in [H][H] (hydrogen) 435
ΔH = 803 - 744 = 59 kJ/mol